**Reaction energies (computed, gas phase, 298.15 K, from a machine-learned potential, ±3 kJ/mol)**

| reaction | heat of reaction (kJ/mol) |
| --- | --- |
| CS(=O)(=O)OCC(=O)NCF + ClCl (chlorine) ⇌ CS(=O)(=O)OC(Cl)C(=O)NCF + Cl (hydrogen chloride) | -107 |
| CS(=O)(=O)OCC(=O)NCF + ClCl (chlorine) ⇌ CS(=O)(=O)OCC(=O)NC(F)Cl + Cl (hydrogen chloride) | -119 |
| CS(=O)(=O)OCC(=O)NCF + C (methane) ⇌ CC(=O)NCF + COS(C)(=O)=O (methyl methanesulfonate) | 16 |
| CS(=O)(=O)OCC(=O)NCF + C (methane) ⇌ CCOS(C)(=O)=O + O=CNCF | 30 |
| CS(=O)(=O)OCC(=O)NCF + N (ammonia) ⇌ NCC(=O)NCF + CS(=O)(=O)O | -7 |
| CS(=O)(=O)OCC(=O)NCF + O (water) ⇌ CS(=O)(=O)O + O=C(CO)NCF | 11 |
| CS(=O)(=O)OCC(=O)NCF + O (water) ⇌ CS(=O)(=O)OCC(=O)O + NCF | 12 |
| CS(=O)CNC(=O)CN + C (methane) ⇌ CC(=O)NCS(C)=O + CN (methylamine) | 25 |
| CS(=O)CNC(=O)CN + C (methane) ⇌ CCN (ethylamine) + CS(=O)CNC=O | 45 |
| CS(=O)CNC(=O)CN + ClCl (chlorine) ⇌ CS(=O)CNC(=O)C(N)Cl + Cl (hydrogen chloride) | -132 |
| CS(=O)CNC(=O)CN + ClCl (chlorine) ⇌ NCC(=O)NCS(=O)CCl + Cl (hydrogen chloride) | -97 |
| CS(=O)CNC(=O)CN + O (water) ⇌ CS(=O)CN + NCC(=O)O (glycine) | 30 |
| CSCC(=O)NCC(=O)O + C (methane) ⇌ CCNC(=O)CSC + O=CO (formic acid) | 38 |
| CSCC(=O)NCC(=O)O + ClCl (chlorine) ⇌ CSC(Cl)C(=O)NCC(=O)O + Cl (hydrogen chloride) | -102 |
| CSCC(=O)NCC(=O)O + OO (hydrogen peroxide) ⇌ CS(=O)CC(=O)NCC(=O)O + O (water) | -228 |
| CSCC(=O)NCC(=O)O + ClCl (chlorine) ⇌ O=C(O)CNC(=O)CSCCl + Cl (hydrogen chloride) | -112 |
| CSCC(=O)NCC(=O)O ⇌ CNC(=O)CSC + O=C=O (carbon dioxide) | -23 |
| CSCC(=O)NCC(=O)O + CN (methylamine) ⇌ CNC(=O)CNC(=O)CSC + O (water) | -33 |
| CSCC(=O)NCC(=O)O + C (methane) ⇌ CC(=O)O (acetic acid) + CNC(=O)CSC | 16 |
| CSCC(=O)NCC(=O)O + O (water) ⇌ CSCC(=O)O + NCC(=O)O (glycine) | 36 |
| CSCC(=O)NCC(C)(C)C + C (methane) ⇌ CC(C)(C)C (neopentane) + CNC(=O)CSC | 23 |
| CSCC(=O)NCC(C)(C)C + O (water) ⇌ CC(C)(C)CN + CSCC(=O)O | 44 |
| CSCC(=O)NCC(C)(C)C + ClCl (chlorine) ⇌ CSC(Cl)C(=O)NCC(C)(C)C + Cl (hydrogen chloride) | -106 |
| CSCC(=O)NCC(C)(C)C + OO (hydrogen peroxide) ⇌ CS(=O)CC(=O)NCC(C)(C)C + O (water) | -224 |
| CSCC(=O)NCC(C)(C)C + ClCl (chlorine) ⇌ CC(C)(C)CNC(=O)CSCCl + Cl (hydrogen chloride) | -109 |